Isomers, computed (gas phase, 298.15 K, machine-learned potential, ±0.6 kcal/mol)

C7H13BN4O3S

isomer: ΔH relative to the lowest isomer listed (kcal/mol)
- CC(=O)NCCSc1cc(N)n(B(O)O)n1: 0.0
- OB(OCN[C@H]1CCCOC1)c1nnns1: 77.6

C6H10O3

- CCCOC(=O)/C=C\O: 0.0
- C/C=C/C(=O)OCCO: 10.6
- C=CC(=O)OCCCO: 11.8
- COC(=O)/C=C/CCO: 13.8